## Effects of one substituent (calculated, gas phase, 298.15 K, machine-learned potential, ±2 kJ/mol)

### Bond dissociation enthalpy

substituent	molecule	product	bond dissociation enthalpy (kJ/mol)
fluoro	O=C(O)CNS(=O)(=O)c1cccc(F)c1	O=C(O)C[N]S(=O)(=O)c1cccc(F)c1 + [H]	439.1
dimethylamino	CN(C)c1cccc(S(=O)(=O)NCC(=O)O)c1	CN(C)c1cccc(S(=O)(=O)[N]CC(=O)O)c1 + [H]	441.2
methylthio	CSc1cccc(S(=O)(=O)NCC(=O)O)c1	CSc1cccc(S(=O)(=O)[N]CC(=O)O)c1 + [H]	445.5
H	O=C(O)CNS(=O)(=O)c1ccccc1	O=C(O)C[N]S(=O)(=O)c1ccccc1 + [H]	438.8
acetoxy	CC(=O)Oc1cccc(S(=O)(=O)NCC(=O)O)c1	CC(=O)Oc1cccc(S(=O)(=O)[N]CC(=O)O)c1 + [H]	444.5
cyclopropyl	O=C(O)CNS(=O)(=O)c1cccc(C2CC2)c1	O=C(O)C[N]S(=O)(=O)c1cccc(C2CC2)c1 + [H]	438.7
ethyl	CCc1cccc(S(=O)(=O)NCC(=O)O)c1	CCc1cccc(S(=O)(=O)[N]CC(=O)O)c1 + [H]	447.6
isopropyl	CC(C)c1cccc(S(=O)(=O)NCC(=O)O)c1	CC(C)c1cccc(S(=O)(=O)[N]CC(=O)O)c1 + [H]	441.7
methyl	Cc1cccc(S(=O)(=O)NCC(=O)O)c1	Cc1cccc(S(=O)(=O)[N]CC(=O)O)c1 + [H]	443.4
formyl	O=Cc1cccc(S(=O)(=O)NCC(=O)O)c1	O=Cc1cccc(S(=O)(=O)[N]CC(=O)O)c1 + [H]	436.0
vinyl	C=Cc1cccc(S(=O)(=O)NCC(=O)O)c1	C=Cc1cccc(S(=O)(=O)[N]CC(=O)O)c1 + [H]	439.3
acetamido	CC(=O)Nc1cccc(S(=O)(=O)NCC(=O)O)c1	CC(=O)Nc1cccc(S(=O)(=O)[N]CC(=O)O)c1 + [H]	440.6
amino	Nc1cccc(S(=O)(=O)NCC(=O)O)c1	Nc1cccc(S(=O)(=O)[N]CC(=O)O)c1 + [H]	438.4
aminomethyl	NCc1cccc(S(=O)(=O)NCC(=O)O)c1	NCc1cccc(S(=O)(=O)[N]CC(=O)O)c1 + [H]	441.0
acetyl	CC(=O)c1cccc(S(=O)(=O)NCC(=O)O)c1	CC(=O)c1cccc(S(=O)(=O)[N]CC(=O)O)c1 + [H]	439.3
methylsulfonyl	CS(=O)(=O)c1cccc(S(=O)(=O)NCC(=O)O)c1	CS(=O)(=O)c1cccc(S(=O)(=O)[N]CC(=O)O)c1 + [H]	443.4
nitro	O=C(O)CNS(=O)(=O)c1cccc([N+](=O)[O-])c1	O=C(O)C[N]S(=O)(=O)c1cccc([N+](=O)[O-])c1 + [H]	433.7
carboxy	O=C(O)CNS(=O)(=O)c1cccc(C(=O)O)c1	O=C(O)C[N]S(=O)(=O)c1cccc(C(=O)O)c1 + [H]	442.1
hydroxymethyl	O=C(O)CNS(=O)(=O)c1cccc(CO)c1	O=C(O)C[N]S(=O)(=O)c1cccc(CO)c1 + [H]	443.8
ethynyl	C#Cc1cccc(S(=O)(=O)NCC(=O)O)c1	C#Cc1cccc(S(=O)(=O)[N]CC(=O)O)c1 + [H]	435.2
bromo	O=C(O)CNS(=O)(=O)c1cccc(Br)c1	O=C(O)C[N]S(=O)(=O)c1cccc(Br)c1 + [H]	440.3
hydroxy	O=C(O)CNS(=O)(=O)c1cccc(O)c1	O=C(O)C[N]S(=O)(=O)c1cccc(O)c1 + [H]	445.0
cyano	N#Cc1cccc(S(=O)(=O)NCC(=O)O)c1	N#Cc1cccc(S(=O)(=O)[N]CC(=O)O)c1 + [H]	445.6
tert-butyl	CC(C)(C)c1cccc(S(=O)(=O)NCC(=O)O)c1	CC(C)(C)c1cccc(S(=O)(=O)[N]CC(=O)O)c1 + [H]	443.9
trifluoromethyl	O=C(O)CNS(=O)(=O)c1cccc(C(F)(F)F)c1	O=C(O)C[N]S(=O)(=O)c1cccc(C(F)(F)F)c1 + [H]	444.6
carbamoyl	NC(=O)c1cccc(S(=O)(=O)NCC(=O)O)c1	NC(=O)c1cccc(S(=O)(=O)[N]CC(=O)O)c1 + [H]	441.2
methoxycarbonyl	COC(=O)c1cccc(S(=O)(=O)NCC(=O)O)c1	COC(=O)c1cccc(S(=O)(=O)[N]CC(=O)O)c1 + [H]	439.3
chloro	O=C(O)CNS(=O)(=O)c1cccc(Cl)c1	O=C(O)C[N]S(=O)(=O)c1cccc(Cl)c1 + [H]	436.0
mercapto	O=C(O)CNS(=O)(=O)c1cccc(S)c1	O=C(O)C[N]S(=O)(=O)c1cccc(S)c1 + [H]	438.1
methoxy	COc1cccc(S(=O)(=O)NCC(=O)O)c1	COc1cccc(S(=O)(=O)[N]CC(=O)O)c1 + [H]	440.6

substituent	molecule	product	bond dissociation enthalpy (kJ/mol)
nitro	CS(=O)(=O)N1CCN([N+](=O)[O-])CC1	CS(=O)(=O)N1[CH]CN([N+](=O)[O-])CC1 + [H]	399.5
mercapto	CS(=O)(=O)N1CCN(S)CC1	CS(=O)(=O)N1[CH]CN(S)CC1 + [H]	399.9
chloro	CS(=O)(=O)N1CCN(Cl)CC1	CS(=O)(=O)N1[CH]CN(Cl)CC1 + [H]	399.7
cyano	CS(=O)(=O)N1CCN(C#N)CC1	CS(=O)(=O)N1[CH]CN(C#N)CC1 + [H]	399.7
bromo	CS(=O)(=O)N1CCN(Br)CC1	CS(=O)(=O)N1[CH]CN(Br)CC1 + [H]	396.4
aminomethyl	CS(=O)(=O)N1CCN(CN)CC1	CS(=O)(=O)N1[CH]CN(CN)CC1 + [H]	400.3
methyl	CN1CCN(S(C)(=O)=O)CC1	CN1C[CH]N(S(C)(=O)=O)CC1 + [H]	399.7
dimethylamino	CN(C)N1CCN(S(C)(=O)=O)CC1	CN(C)N1C[CH]N(S(C)(=O)=O)CC1 + [H]	400.4
methoxy	CON1CCN(S(C)(=O)=O)CC1	CON1C[CH]N(S(C)(=O)=O)CC1 + [H]	399.5
amino	CS(=O)(=O)N1CCN(N)CC1	CS(=O)(=O)N1[CH]CN(N)CC1 + [H]	400.3
fluoro	CS(=O)(=O)N1CCN(F)CC1	CS(=O)(=O)N1[CH]CN(F)CC1 + [H]	410.0
acetamido	CC(=O)NN1CCN(S(C)(=O)=O)CC1	CC(=O)NN1C[CH]N(S(C)(=O)=O)CC1 + [H]	399.4
formyl	CS(=O)(=O)N1CCN(C=O)CC1	CS(=O)(=O)N1[CH]CN(C=O)CC1 + [H]	399.8
benzyl	CS(=O)(=O)N1CCN(Cc2ccccc2)CC1	CS(=O)(=O)N1[CH]CN(Cc2ccccc2)CC1 + [H]	399.4
methoxycarbonyl	COC(=O)N1CCN(S(C)(=O)=O)CC1	COC(=O)N1C[CH]N(S(C)(=O)=O)CC1 + [H]	399.5
ethyl	CCN1CCN(S(C)(=O)=O)CC1	CCN1C[CH]N(S(C)(=O)=O)CC1 + [H]	399.3
carboxy	CS(=O)(=O)N1CCN(C(=O)O)CC1	CS(=O)(=O)N1[CH]CN(C(=O)O)CC1 + [H]	401.0
phenyl	CS(=O)(=O)N1CCN(c2ccccc2)CC1	CS(=O)(=O)N1[CH]CN(c2ccccc2)CC1 + [H]	399.9
isopropyl	CC(C)N1CCN(S(C)(=O)=O)CC1	CC(C)N1C[CH]N(S(C)(=O)=O)CC1 + [H]	400.7
acetyl	CC(=O)N1CCN(S(C)(=O)=O)CC1	CC(=O)N1C[CH]N(S(C)(=O)=O)CC1 + [H]	406.8
cyclopropyl	CS(=O)(=O)N1CCN(C2CC2)CC1	CS(=O)(=O)N1[CH]CN(C2CC2)CC1 + [H]	399.9
tert-butyl	CC(C)(C)N1CCN(S(C)(=O)=O)CC1	CC(C)(C)N1C[CH]N(S(C)(=O)=O)CC1 + [H]	399.4
carbamoyl	CS(=O)(=O)N1CCN(C(N)=O)CC1	CS(=O)(=O)N1[CH]CN(C(N)=O)CC1 + [H]	403.3
hydroxy	CS(=O)(=O)N1CCN(O)CC1	CS(=O)(=O)N1[CH]CN(O)CC1 + [H]	401.8
vinyl	C=CN1CCN(S(C)(=O)=O)CC1	C=CN1C[CH]N(S(C)(=O)=O)CC1 + [H]	400.8
ethynyl	C#CN1CCN(S(C)(=O)=O)CC1	C#CN1C[CH]N(S(C)(=O)=O)CC1 + [H]	400.5
methylthio	CSN1CCN(S(C)(=O)=O)CC1	CSN1C[CH]N(S(C)(=O)=O)CC1 + [H]	400.9
trifluoromethyl	CS(=O)(=O)N1CCN(C(F)(F)F)CC1	CS(=O)(=O)N1[CH]CN(C(F)(F)F)CC1 + [H]	400.7
acetoxy	CC(=O)ON1CCN(S(C)(=O)=O)CC1	CC(=O)ON1C[CH]N(S(C)(=O)=O)CC1 + [H]	400.0
methylsulfonyl	CS(=O)(=O)N1CCN(S(C)(=O)=O)CC1	CS(=O)(=O)N1[CH]CN(S(C)(=O)=O)CC1 + [H]	402.0

### Deprotonation enthalpy

substituent	molecule	product	deprotonation enthalpy (kJ/mol)
allyl	C=CCCNC(=O)C(C)N	C=CCCNC(=O)C(C)[NH-]	1585.6
tert-butyl	CC(N)C(=O)NCC(C)(C)C	CC([NH-])C(=O)NCC(C)(C)C	1580.4
acetyl	CC(=O)CNC(=O)C(C)N	CC(=O)CNC(=O)C(C)[NH-]	1560.8
methoxy	COCNC(=O)C(C)N	COCNC(=O)C(C)[NH-]	1574.4
dimethylamino	CC(N)C(=O)NCN(C)C	CC([NH-])C(=O)NCN(C)C	1578.0
H	CNC(=O)C(C)N	CNC(=O)C(C)[NH-]	1590.0
amino	CC(N)C(=O)NCN	CC([NH-])C(=O)NCN	1578.8
cyclopropyl	CC(N)C(=O)NCC1CC1	CC([NH-])C(=O)NCC1CC1	1585.6
isopropyl	CC(C)CNC(=O)C(C)N	CC(C)CNC(=O)C(C)[NH-]	1585.2
vinyl	C=CCNC(=O)C(C)N	C=CCNC(=O)C(C)[NH-]	1581.2
ethyl	CCCNC(=O)C(C)N	CCCNC(=O)C(C)[NH-]	1586.1
methyl	CCNC(=O)C(C)N	CCNC(=O)C(C)[NH-]	1588.5
aminomethyl	CC(N)C(=O)NCCN	CC([NH-])C(=O)NCCN	1574.1